A molecule relaxed and distorted: calculated positions (Å); atoms in the order of the SMILES, hydrogens last

N/C=C/[C@H](O)Oc1ccccc1

Relaxed:
atom x y z
N1 1.502 1.672 3.794
C2 1.097 1.056 2.620
C3 0.391 -0.077 2.546
C4 -0.097 -0.678 1.268
O5 0.286 -2.027 1.161
O6 0.399 0.094 0.198
C7 -0.188 -0.063 -1.030
C8 -1.038 -1.113 -1.366
C9 -1.579 -1.162 -2.649
C10 -1.272 -0.192 -3.593
C11 -0.412 0.846 -3.247
C12 0.128 0.914 -1.972
H13 2.335 2.227 3.721
H14 1.501 1.089 4.614
H15 1.340 1.598 1.717
H16 0.124 -0.625 3.441
H17 -1.187 -0.695 1.218
H18 1.224 -2.070 1.366
H19 -1.253 -1.898 -0.658
H20 -2.235 -1.981 -2.908
H21 -1.694 -0.246 -4.587
H22 -0.163 1.611 -3.970
H23 0.790 1.718 -1.685

1.997 eV higher:
atom x y z
N1 1.573 1.595 3.796
C2 1.112 1.110 2.600
C3 0.380 -0.117 2.532
C4 -0.098 -0.672 1.293
O5 0.217 -1.969 1.112
O6 0.404 0.215 0.148
C7 -0.152 0.016 -1.003
C8 -0.979 -1.110 -1.441
C9 -1.593 -1.141 -2.640
C10 -1.284 -0.226 -3.594
C11 -0.436 0.856 -3.358
C12 0.112 0.984 -2.013
H13 2.336 2.154 3.706
H14 1.493 1.141 4.675
H15 1.333 1.529 1.735
H16 0.215 -0.562 3.441
H17 -1.207 -0.682 1.231
H18 1.198 -2.057 1.338
H19 -1.314 -1.910 -0.594
H20 -2.275 -1.969 -2.943
H21 -1.702 -0.149 -4.533
H22 -0.139 1.565 -4.017
H23 0.789 1.751 -1.781